## Conformers (computed, gas phase, atoms numbered as in the SMILES, hydrogens last, ±0.1 kcal/mol)

### O=S(=O)(c1ccccc1)[C@H]1CCNCS1

{"conformer": "1", "shape": "O1-S2-C4-C5 -150°; O1-S2-C10-C11 57°; S2 on C10 axial", "relative_energy_kcal_per_mol": 0.00}
{"conformer": "2", "shape": "O1-S2-C4-C5 16°; O1-S2-C10-C11 -59°; S2 on C10 axial", "relative_energy_kcal_per_mol": 1.87}
{"conformer": "3", "shape": "O1-S2-C4-C5 163°; O1-S2-C10-C11 -65°; S2 on C10 equatorial", "relative_energy_kcal_per_mol": 2.13}
{"conformer": "4", "shape": "O1-S2-C4-C5 -21°; O1-S2-C10-C11 51°; S2 on C10 equatorial", "relative_energy_kcal_per_mol": 2.33}
{"conformer": "5", "shape": "O1-S2-C4-C5 28°; O1-S2-C10-C11 56°; S2 on C10 axial", "relative_energy_kcal_per_mol": 2.69}

### FC(F)[C@@H]1C=C[C@H](Br)C=C1

{"conformer": "1", "shape": "F1-C2-C4-C5 -176°", "relative_energy_kcal_per_mol": 0.00}
{"conformer": "2", "shape": "F1-C2-C4-C5 58°", "relative_energy_kcal_per_mol": 1.74}

### FC(F)[C@@H]1C=C[C@@H](Br)C=C1

{"conformer": "1", "shape": "F1-C2-C4-C5 -59°", "relative_energy_kcal_per_mol": 0.00}
{"conformer": "2", "shape": "F1-C2-C4-C5 67°", "relative_energy_kcal_per_mol": 1.04}

### C=C(Br)/C=C/c1ccc([N+](=O)[O-])cc1

{"conformer": "1", "shape": "C1-C2-C4-C5 180°; C4-C5-C6-C7 0°; C8-C9-N10-O11 0°", "relative_energy_kcal_per_mol": 0.00}
{"conformer": "2", "shape": "C1-C2-C4-C5 -38°; C4-C5-C6-C7 -13°; C8-C9-N10-O11 179°", "relative_energy_kcal_per_mol": 2.78}

### O=CC/C(O)=C/c1ccc(F)cc1

{"conformer": "1", "shape": "O1-C2-C3-C4 -24°; C2-C3-C4-O5 47°; C3-C4-O5-H17 -31°; C4-C6-C7-C8 -176°; hydrogen bond O5-H···O1 1.88 Å", "relative_energy_kcal_per_mol": 0.00}
{"conformer": "2", "shape": "O1-C2-C3-C4 -138°; C2-C3-C4-O5 -70°; C3-C4-O5-H17 171°; C4-C6-C7-C8 -45°", "relative_energy_kcal_per_mol": 1.23}
{"conformer": "3", "shape": "O1-C2-C3-C4 -133°; C2-C3-C4-O5 -67°; C3-C4-O5-H17 -176°; C4-C6-C7-C8 -135°", "relative_energy_kcal_per_mol": 1.38}
{"conformer": "4", "shape": "O1-C2-C3-C4 -141°; C2-C3-C4-O5 65°; C3-C4-O5-H17 175°; C4-C6-C7-C8 -46°", "relative_energy_kcal_per_mol": 1.50}

### N#CCOCOCC(=O)O

{"conformer": "1", "shape": "C2-C3-O4-C5 -87°; C3-O4-C5-O6 60°; O4-C5-O6-C7 70°; C5-O6-C7-C8 77°; O6-C7-C8-O9 -8°", "relative_energy_kcal_per_mol": 0.00}
{"conformer": "2", "shape": "C2-C3-O4-C5 -176°; C3-O4-C5-O6 72°; O4-C5-O6-C7 64°; C5-O6-C7-C8 -93°; O6-C7-C8-O9 -13°", "relative_energy_kcal_per_mol": 0.55}
{"conformer": "3", "shape": "C2-C3-O4-C5 64°; C3-O4-C5-O6 65°; O4-C5-O6-C7 67°; C5-O6-C7-C8 176°; O6-C7-C8-O9 177°; hydrogen bond O10-H···O6 1.95 Å", "relative_energy_kcal_per_mol": 1.69}
{"conformer": "4", "shape": "C2-C3-O4-C5 52°; C3-O4-C5-O6 55°; O4-C5-O6-C7 -138°; C5-O6-C7-C8 -70°; O6-C7-C8-O9 11°", "relative_energy_kcal_per_mol": 1.85}
{"conformer": "5", "shape": "C2-C3-O4-C5 89°; C3-O4-C5-O6 -58°; O4-C5-O6-C7 -70°; C5-O6-C7-C8 177°; O6-C7-C8-O9 2°", "relative_energy_kcal_per_mol": 2.08}